## Heats of reaction, computed (gas phase, 298.15 K, ±0.8 kcal/mol)

reaction                                                                         reaction enthalpy (kcal/mol)
COC(=O)C1CC([N+](=O)[O-])CCC1=O + NO = COC(=O)C1CC([N+](=O)[O-])CCC1=NO + O      -11.3
COC(=O)C1CC([N+](=O)[O-])CCC1=O + ClCl = O=C1CCC([N+](=O)[O-])CC1C(=O)OCCl + Cl  -27.9
COC(=O)C1CC([N+](=O)[O-])CCC1=O + [H][H] = COC(=O)C1CC([N+](=O)[O-])CCC1O        -19.5
COC(=O)C1CC([N+](=O)[O-])CCC1=O + CO = COC(=O)C1CC([N+](=O)[O-])CCC1(O)OC        -12.2
COC(=O)C1CC(c2ccccc2)CCC1=O + O = COC(=O)C1CC(c2ccccc2)CCC1(O)O                  -11.3
COC(=O)C1CC(c2ccccc2)CCC1=O + O = CO + O=C(O)C1CC(c2ccccc2)CCC1=O                5.1
COC(=O)C1CC(c2ccccc2)CCC1=O + CO = COC(=O)C1CC(c2ccccc2)CCC1(O)OC                -14.7
COC(=O)C1CC(c2ccccc2)CCC1=O + C = CC1CC(c2ccccc2)CCC1=O + COC=O                  7.1
COC(=O)C1CCC(=O)C(Br)C1 + O = CO + O=C1CCC(C(=O)O)CC1Br                          5.1
COC(=O)C1CCC(=O)C(Br)C1 + CN = CN=C1CCC(C(=O)OC)CC1Br + O                        -2.2
COC(=O)C1CCC(=O)C(Br)C1 = COC(=O)C1C=CC(=O)CC1 + Br                              13.3
COC(=O)C1CCC(=O)C(Br)C1 + CO = COC(=O)C1CCC(O)(OC)C(Br)C1                        -12.5
COC(=O)C1CCC(=O)C(C#N)C1 + ClCl = N#CC1CC(C(=O)OCCl)CCC1=O + Cl                  -26.8
COC(=O)C1CCC(=O)C(C#N)C1 + O = CO + N#CC1CC(C(=O)O)CCC1=O                        5.4
COC(=O)C1CCC(=O)C(C#N)C1 + CN = CN=C1CCC(C(=O)OC)CC1C#N + O                      -2.2
COC(=O)C1CCC(=O)C(C#N)C1 + ClCl = COC(=O)C1(Cl)CCC(=O)C(C#N)C1 + Cl              -27.1